**Conformers (calculated, gas phase, atoms numbered as in the SMILES, hydrogens last, from a machine-learned potential, ±0.1 kcal/mol)**

O=C/C=C/Oc1ccccc1:

conformer: shape, relative energy (kcal/mol)
1: O1-C2-C3-C4 180°; C3-C4-O5-C6 -2°; C4-O5-C6-C7 -87°, 0.00
2: O1-C2-C3-C4 -180°; C3-C4-O5-C6 166°; C4-O5-C6-C7 -38°, 0.25
3: O1-C2-C3-C4 0°; C3-C4-O5-C6 166°; C4-O5-C6-C7 -36°, 1.54
4: O1-C2-C3-C4 0°; C3-C4-O5-C6 -1°; C4-O5-C6-C7 -89°, 1.59

O=C/C=C\Oc1ccccc1:

1: O1-C2-C3-C4 178°; C3-C4-O5-C6 161°; C4-O5-C6-C7 146°, 0.00
2: O1-C2-C3-C4 0°; C3-C4-O5-C6 -168°; C4-O5-C6-C7 40°, 3.04

O=C/C=C/P(=O)(O)O:

1: O1-C2-C3-C4 180°; C3-C4-P5-O6 2°; C4-P5-O7-H12 -168°; C4-P5-O8-H13 109°, 0.00
2: O1-C2-C3-C4 180°; C3-C4-P5-O6 -120°; C4-P5-O7-H12 -119°; C4-P5-O8-H13 153°, 0.44
3: O1-C2-C3-C4 2°; C3-C4-P5-O6 -1°; C4-P5-O7-H12 -107°; C4-P5-O8-H13 168°, 1.27
4: O1-C2-C3-C4 178°; C3-C4-P5-O6 -122°; C4-P5-O7-H12 -132°; C4-P5-O8-H13 -74°, 2.04

O=C/C=C/c1ccc([N+](=O)[O-])cc1:

1: O1-C2-C3-C4 180°; C3-C4-C5-C6 0°; C7-C8-N9-O10 1°, 0.00
2: O1-C2-C3-C4 0°; C3-C4-C5-C6 0°; C7-C8-N9-O10 0°, 1.74

O=C/C=C/c1ccco1:

1: O1-C2-C3-C4 180°; C3-C4-C5-C6 180°, 0.00
2: O1-C2-C3-C4 180°; C3-C4-C5-C6 -1°, 1.04
3: O1-C2-C3-C4 1°; C3-C4-C5-C6 -180°, 1.42
4: O1-C2-C3-C4 0°; C3-C4-C5-C6 0°, 3.02

O=C/C=C\c1ccco1:

1: O1-C2-C3-C4 -180°; C3-C4-C5-C6 -179°, 0.00
2: O1-C2-C3-C4 0°; C3-C4-C5-C6 0°, 0.83
3: O1-C2-C3-C4 171°; C3-C4-C5-C6 -26°, 1.35
4: O1-C2-C3-C4 179°; C3-C4-C5-C6 0°, 1.81